# Conformers, computed (isolated molecules, atoms numbered as in the SMILES, hydrogens last, from a machine-learned potential, ±0.1 kcal/mol)

## CS(=O)(=O)c1ccc(C#N)o1

conformer	shape	energy above the lowest (kcal/mol)
1	C1-S2-C5-C6 -117°	0.00
2	C1-S2-C5-C6 180°	2.89

## Cc1ccc(C2CC2)o1

conformer	shape	energy above the lowest (kcal/mol)
1	C4-C5-C6-C7 20°	0.00
2	C4-C5-C6-C7 -35°	0.95